# Conformers, computed (isolated molecules, atoms numbered as in the SMILES, hydrogens last, ±0.4 kJ/mol)

## CCO[C@H]1CCCC[C@H]2SCCCS[C@@H]21

conformer: shape | ΔE (kJ/mol)
1: C1-C2-O3-C4 -179°; C2-O3-C4-C5 96° | 0.00
2: C1-C2-O3-C4 82°; C2-O3-C4-C5 85° | 5.72
3: C1-C2-O3-C4 -177°; C2-O3-C4-C5 91° | 6.86
4: C1-C2-O3-C4 177°; C2-O3-C4-C5 -65° | 7.41
5: C1-C2-O3-C4 177°; C2-O3-C4-C5 80° | 9.62

## CCO[C@H]1CCCC[C@@H]2SCCCS[C@H]12

1: C1-C2-O3-C4 -176°; C2-O3-C4-C5 90° | 0.00
2: C1-C2-O3-C4 -175°; C2-O3-C4-C5 163° | 3.27
3: C1-C2-O3-C4 -70°; C2-O3-C4-C5 109° | 5.19
4: C1-C2-O3-C4 -179°; C2-O3-C4-C5 99° | 6.31
5: C1-C2-O3-C4 172°; C2-O3-C4-C5 66° | 10.14

## CCO[C@H]1CCCC[C@@H]2SCCCS[C@@H]12

1: C1-C2-O3-C4 -175°; C2-O3-C4-C5 169° | 0.00
2: C1-C2-O3-C4 173°; C2-O3-C4-C5 71° | 6.11
3: C1-C2-O3-C4 -179°; C2-O3-C4-C5 80° | 8.07
4: C1-C2-O3-C4 174°; C2-O3-C4-C5 74° | 8.55
5: C1-C2-O3-C4 -170°; C2-O3-C4-C5 168° | 10.58